Calculated deprotonation enthalpies of C=CCNCCC (isolated molecules, 298.15 K, ±1.8 kJ/mol)

ion formed,atom,deprotonation enthalpy (kJ/mol)
C=CC[N-]CCC,N,1618